# Geometry of CS(=O)(=O)[C@H]1CC[C@H](O)[C@H]2CC[C@H]21, C9H16O3S, computed (isolated molecules, Å, at the energy minimum)

Rotational constants (GHz): 1.401, 0.491, 0.414

29
CS(=O)(=O)[C@H]1CC[C@H](O)[C@H]2CC[C@H]21 C9H16O3S
C 1.4141 1.0306 -0.3896
H -1.5041 0.4002 -1.3674
H 0.4188 -0.7584 -2.2667
C 2.3680 -0.1375 -0.7326
H 2.7343 -0.2185 -1.7538
H 3.2107 -0.1795 -0.0446
C 0.6356 0.0439 0.5143
H -1.1509 -2.4526 -0.2938
C 1.2464 -1.1151 -0.3190
C -1.0787 -1.6943 -1.0780
C 0.3742 -1.5329 -1.4902
H -2.6922 -0.4241 -0.3713
O 0.9397 -2.7383 -1.9894
O -1.1340 2.6384 0.1508
H 0.4860 -2.9709 -2.8021
H -1.6651 -2.0482 -1.9285
H 1.8291 1.9195 0.0793
H -0.7265 1.2777 3.3559
H 1.5269 -2.0143 0.2290
H 0.4685 2.1978 2.3755
C -0.5808 2.0665 2.6225
O -2.8707 1.5250 1.5311
H -1.0041 2.9997 2.9865
H -1.1708 -0.5870 1.4907
C -1.6280 -0.3576 -0.5904
H 1.1035 0.0326 1.5004
S -1.4931 1.6801 1.1581
C -0.8782 0.0742 0.6699
H 0.8215 1.3427 -1.2466